Acidities (calculated, gas phase, 298.15 K, ±0.5 kcal/mol)

CN1CCC(S)C1(C)O

ion formed: atom; deprotonation enthalpy (kcal/mol)
CN1CCC([S-])C1(C)O: S; 340.8
CN1CCC(S)C1(C)[O-]: O; 363.2

C#Cc1cccc(OP(=O)(O)O)c1

C#Cc1cccc(OP(=O)([O-])O)c1: O; 319.7
[C-]#Cc1cccc(OP(=O)(O)O)c1: C; 362.7

NC(=O)N1CCC(c2ccccc2)C1

[NH-]C(=O)N1CCC(c2ccccc2)C1: N; 360.4

C#Cc1cc(N)cc(Br)c1

C#Cc1cc([NH-])cc(Br)c1: N; 354.6
[C-]#Cc1cc(N)cc(Br)c1: C; 367.3